Binding of pairs of molecules (calculated, gas phase, best geometry found, against the relaxed molecules far apart, from a machine-learned potential, ±0.004 eV)

pair	energy gained on contact (eV)	closest contact
C (methane) with CF (fluoromethane)	0.038	H···H 2.60 Å
C#CCF with CF (fluoromethane)	0.119	H···F 2.37 Å
CC#CC(F)F with O (water)	0.178	C···H 2.52 Å
F (hydrogen fluoride) with C=C (ethylene)	0.195	H···C 2.26 Å
CCC(O)O with c1ccoc1 (furan)	0.242	H···O 2.03 Å
C#CNC(=O)O with ClC(Cl)Cl (chloroform)	0.296	O···H 2.11 Å
c1cnc[nH]1 with ClC(Cl)Cl (chloroform)	0.298	N···H 2.12 Å
OC1=NCCO1 with CNC (dimethylamine)	0.646	H···N 1.66 Å